**Enthalpies of homolysis of C#Cc1cc(C)co1 (calculated, isolated molecules, 298.15 K, machine-learned potential, ±0.5 kcal/mol)**

bond	radicals formed	enthalpy of homolysis (kcal/mol)
C-C	[C]#C + Cc1c[c]oc1	146.4
C-C	C#Cc1c[c]co1 + methyl radical, [CH3]	110.7
C-H	[C]#Cc1cc(C)co1 + hydrogen atom, [H]	124.5
C-H	C#Cc1[c]c(C)co1 + hydrogen atom, [H]	120.2
C-H	C#Cc1cc([CH2])co1 + hydrogen atom, [H]	91.1
C-H	C#Cc1cc(C)[c]o1 + hydrogen atom, [H]	119.8